Proton affinities of CC(=O)OC=C=Cc1ccc(F)cc1 (computed, isolated molecules, 298.15 K, from a machine-learned potential, ±0.03 eV):

| ion formed | atom | proton affinity (eV) |
| --- | --- | --- |
| CC(=[OH+])OC=C=Cc1ccc(F)cc1 | O | 8.651 |
| CC(=O)[OH+]C=C=Cc1ccc(F)cc1 | O | 7.790 |